Electron affinities of radicals (computed, gas phase, 298.15 K, ±2 kJ/mol)

radical: anion; electron affinity (kJ/mol)
COC(C[CH]C#N)OC: COC(C[CH-]C#N)OC; 152